A distorted molecule: calculated positions (Å) and forces (eV/Å, ±0.009); atoms in the order of the SMILES, hydrogens last

N#C[C@@H](C[C@H]1CO1)c1ccc(Cl)cc1:

Energy above the relaxed shape: 0.374 eV

atom x y z Fx Fy Fz
N1 -2.050 -0.488 2.643 0.643 0.139 -0.636
C2 -1.265 -0.511 1.783 -1.091 -0.426 0.907
C3 -0.363 -0.627 0.658 1.511 0.723 -0.485
C4 -1.100 -0.748 -0.680 -0.418 0.673 0.135
C5 -1.927 -1.981 -0.693 -0.016 -1.246 -0.174
C6 -1.973 -2.822 -1.891 -0.775 0.403 -0.857
O7 -1.110 -3.200 -0.854 -0.398 0.162 0.582
C8 0.615 0.563 0.634 0.841 -0.781 -0.512
C9 1.904 0.421 0.030 -2.264 -1.439 0.316
C10 2.733 1.488 -0.070 2.067 -1.105 -1.156
C11 2.371 2.700 0.422 1.591 1.275 -0.340
Cl12 3.471 4.053 0.282 -0.240 -0.295 0.017
C13 1.187 2.852 1.021 -2.401 2.658 1.735
C14 0.294 1.798 1.139 -0.614 -0.060 0.253
H15 0.233 -1.543 0.743 -0.154 0.057 0.311
H16 -0.342 -0.756 -1.480 -0.421 -0.088 0.259
H17 -1.761 0.125 -0.811 0.316 -0.154 -0.053
H18 -2.740 -2.102 0.051 0.676 0.211 -0.481
H19 -1.485 -2.463 -2.788 0.144 0.086 -0.015
H20 -2.866 -3.414 -2.129 0.445 -0.086 0.504
H21 2.155 -0.561 -0.382 0.170 0.437 0.149
H22 3.701 1.328 -0.547 -0.257 0.298 0.177
H23 0.889 3.873 1.426 0.475 -1.510 -0.557
H24 -0.660 1.947 1.639 0.167 0.069 -0.082

Bond to hydrogen, length, relaxed length, force on H away from its neighbour:
C3–H15 1.096 1.092 -0.107
C4–H16 1.102 1.091 -0.477
C4–H17 1.103 1.093 -0.305
C5–H18 1.109 1.085 -0.842
C6–H19 1.082 1.082 0.106
C6–H20 1.098 1.082 -0.425
C9–H21 1.094 1.083 -0.409
C10–H22 1.091 1.080 -0.349
C13–H23 1.138 1.080 -1.677
C14–H24 1.087 1.082 -0.175